Bonds broken and formed, calculated (isolated molecules, 298.15 K, bond dissociation enthalpies in kJ/mol, machine-learned potential, ±2 kJ/mol)

C#CC1CCCC(N)C1 + C (methane) → C#CC (propyne) + NC1CCCCC1 (aminocyclohexane): ΔH 16.0 kJ/mol
  broken: C-C in C#CC1CCCC(N)C1 520.0, C-H in C (methane) 438.0
  formed: C-C in C#CC (propyne) 528.0, C-H in NC1CCCCC1 (aminocyclohexane) 414.0

C#CC1CCCC(O)C1 + C (methane) → CO (methanol) + C#CC1CCCCC1 (ethynylcyclohexane): ΔH 39.6 kJ/mol
  broken: O-C in C#CC1CCCC(O)C1 400.0, C-H in C (methane) 438.0
  formed: O-C in CO (methanol) 384.1, C-H in C#CC1CCCCC1 (ethynylcyclohexane) 414.3

CC1CCCC(C=O)C1 + ClCl (chlorine) → O=CCl + CC1CCCC(Cl)C1: ΔH -119.5 kJ/mol
  broken: C-C in CC1CCCC(C=O)C1 346.6, Cl-Cl in ClCl (chlorine) 242.0
  formed: C-Cl in O=CCl 347.1, C-Cl in CC1CCCC(Cl)C1 361.0